## Proton affinities, computed (gas phase, 298.15 K, machine-learned potential, ±0.5 kcal/mol)

### OOc1ccc(F)cc1

| ion formed | atom | proton affinity (kcal/mol) |
| --- | --- | --- |
| O[OH+]c1ccc(F)cc1 | O | 173.0 |

### [N-]=[N+]=NC(=O)c1ccc(S)cc1

| ion formed | atom | proton affinity (kcal/mol) |
| --- | --- | --- |
| [N-]=[N+]=NC(=[OH+])c1ccc(S)cc1 | O | 202.3 |
| [N-]=[N+]=NC(=O)c1ccc([SH2+])cc1 | S | 183.5 |

### [N-]=[N+]=Nc1ccc(C=O)cc1

| ion formed | atom | proton affinity (kcal/mol) |
| --- | --- | --- |
| [N-]=[N+]=Nc1ccc(C=[OH+])cc1 | O | 204.4 |